## Geometry and vibrations of FC(F)[C@H]1N[C@@H]2CCCC[C@H]2CO1, C9H15F2NO (computed, isolated molecules, Å, at the energy minimum)

Frequencies (harmonic, cm-1): 49, 63, 118, 142, 151, 190, 266, 310, 328, 341, 393, 409, 440, 478, 541, 546, 588, 663, 738, 788, 805, 849, 875, 890, 947, 961, 976, 992, 1011, 1064, 1068, 1096, 1103, 1120, 1129, 1141, 1152, 1180, 1184, 1224, 1237, 1260, 1281, 1291, 1331, 1344, 1348, 1358, 1361, 1374, 1386, 1390, 1396, 1409, 1412, 1421, 1449, 1489, 1492, 1495, 1507, 1518, 1532, 2958, 3003, 3011, 3014, 3020, 3022, 3026, 3033, 3066, 3079, 3080, 3084, 3086, 3124, 3537
Zero-point energy: 637.2 kJ/mol
Entropy at 298.15 K (vibrations below 60 cm^-1 counted as 60): 444.3 J/(mol K)
Rotational constants (GHz): 1.726, 0.452, 0.397

28
FC(F)[C@H]1N[C@@H]2CCCC[C@H]2CO1 C9H15F2NO
F 3.60 1.64 -0.93
C 2.93 1.01 -1.93
F 3.66 -0.07 -2.28
C 1.56 0.57 -1.45
N 1.64 -0.13 -0.20
C 0.38 -0.06 0.57
C 0.21 -1.32 1.41
C -1.12 -1.31 2.15
C -2.29 -1.15 1.18
C -2.12 0.12 0.35
C -0.79 0.13 -0.39
C -0.60 1.43 -1.17
O 0.77 1.75 -1.39
H 2.86 1.69 -2.77
H 1.15 -0.09 -2.22
H 2.39 0.27 0.35
H 0.39 0.81 1.24
H 0.26 -2.18 0.73
H 1.05 -1.41 2.10
H -1.23 -2.24 2.72
H -1.13 -0.49 2.87
H -2.32 -2.01 0.51
H -3.23 -1.12 1.72
H -2.15 0.99 1.01
H -2.94 0.23 -0.36
H -0.78 -0.72 -1.09
H -1.13 1.39 -2.13
H -1.00 2.27 -0.60